Calculated positions (nm), relaxed molecules. Atoms in the order of the SMILES, hydrogens last

**Cc1ccc([C@@H](C[C@H]2CO2)N=O)cc1**

atom,x (nm),y (nm),z (nm)
C1,-0.2718,0.1549,0.2862
C2,-0.1890,0.0755,0.1892
C3,-0.2267,0.0636,0.0556
C4,-0.1490,-0.0082,-0.0346
C5,-0.0306,-0.0688,0.0065
C6,0.0535,-0.1455,-0.0918
C7,0.1925,-0.0851,-0.1120
C8,0.1829,0.0515,-0.1731
C9,0.2772,0.0962,-0.2752
O10,0.1451,0.0543,-0.3111
N11,0.0754,-0.2829,-0.0358
O12,0.0402,-0.3709,-0.1102
C13,0.0077,-0.0575,0.1402
C14,-0.0710,0.0135,0.2300
H15,-0.2401,0.2593,0.2877
H16,-0.2616,0.1159,0.3872
H17,-0.3772,0.1527,0.2591
H18,-0.3184,0.1102,0.0217
H19,-0.1800,-0.0167,-0.1379
H20,0.0025,-0.1555,-0.1877
H21,0.2507,-0.1498,-0.1779
H22,0.2441,-0.0791,-0.0160
H23,0.1331,0.1270,-0.1132
H24,0.3560,0.0289,-0.3068
H25,0.2966,0.2017,-0.2881
H26,0.0982,-0.1057,0.1746
H27,-0.0403,0.0206,0.3336

Bonds of each atom but hydrogen, with their lengths:
C1: C2 0.1502, H15 0.1091, H16 0.1087, H17 0.1089
C2: C1 0.1502, C3 0.1393, C14 0.1394
C3: C2 0.1393, C4 0.1390, H18 0.1083
C4: C3 0.1390, C5 0.1392, H19 0.1082
C5: C4 0.1392, C6 0.1504, C13 0.1395
C6: C5 0.1504, C7 0.1529, N11 0.1500, H20 0.1091
C7: C6 0.1529, C8 0.1499, H21 0.1092, H22 0.1092
C8: C7 0.1499, C9 0.1460, O10 0.1431, H23 0.1085
C9: C8 0.1460, O10 0.1432, H24 0.1083, H25 0.1080
O10: C8 0.1431, C9 0.1432
N11: C6 0.1500, O12 0.1205
O12: N11 0.1205
C13: C5 0.1395, C14 0.1389, H26 0.1082
C14: C2 0.1394, C13 0.1389, H27 0.1083

Angles: C1–C2–C3 121°, C1–C2–C14 121°, C3–C2–C14 118°, C2–C3–C4 121°, C3–C4–C5 121°, C4–C5–C6 120°, C4–C5–C13 119°, C6–C5–C13 121°, C5–C6–C7 113°, C5–C6–N11 108°, C7–C6–N11 106°, C6–C7–C8 111°, C7–C8–C9 122°, C7–C8–O10 115°, C9–C8–O10 59°, C8–C9–O10 59°, C8–O10–C9 61°, C6–N11–O12 113°, C5–C13–C14 120°, C2–C14–C13 121°

**C/C=C\[C@@H]1C[C@@H]1CC(=O)O**

atom,x (nm),y (nm),z (nm)
C1,-0.0917,0.1315,0.2056
C2,-0.0801,0.1810,0.0650
C3,0.0150,0.1464,-0.0223
C4,0.1274,0.0541,0.0069
C5,0.2187,0.0100,-0.1044
C6,0.1232,-0.0885,-0.0439
C7,0.0036,-0.1346,-0.1218
C8,-0.1118,-0.1711,-0.0324
O9,-0.1081,-0.1818,0.0873
O10,-0.2242,-0.1937,-0.1037
H11,-0.0200,0.0527,0.2270
H12,-0.0772,0.2130,0.2768
H13,-0.1913,0.0907,0.2233
H14,-0.1559,0.2512,0.0319
H15,0.0108,0.1889,-0.1221
H16,0.1733,0.0658,0.1040
H17,0.1956,0.0468,-0.2035
H18,0.3239,-0.0009,-0.0834
H19,0.1651,-0.1625,0.0228
H20,0.0269,-0.2226,-0.1822
H21,-0.0311,-0.0582,-0.1913
H22,-0.2923,-0.2181,-0.0398

Bonds of each atom but hydrogen, with their lengths:
C1: C2 0.1495, H11 0.1087, H12 0.1092, H13 0.1091
C2: C1 0.1495, C3 0.1337, H14 0.1085
C3: C2 0.1337, C4 0.1483, H15 0.1086
C4: C3 0.1483, C5 0.1506, C6 0.1514, H16 0.1080
C5: C4 0.1506, C6 0.1499, H17 0.1082, H18 0.1078
C6: C4 0.1514, C5 0.1499, C7 0.1500, H19 0.1081
C7: C6 0.1500, C8 0.1505, H20 0.1092, H21 0.1090
C8: C7 0.1505, O9 0.1202, O10 0.1350
O9: C8 0.1202
O10: C8 0.1350, H22 0.0965

Angles: C1–C2–C3 126°, C2–C3–C4 125°, C3–C4–C5 120°, C3–C4–C6 120°, C5–C4–C6 60°, C4–C5–C6 61°, C4–C6–C5 60°, C4–C6–C7 119°, C5–C6–C7 120°, C6–C7–C8 112°, C7–C8–O9 126°, C7–C8–O10 111°, O9–C8–O10 122°